# Enthalpies of isomers, calculated (gas phase, 298.15 K)

## C11H13N3O (±0.7 kcal/mol)

| isomer | relative enthalpy (kcal/mol) |
| --- | --- |
| N#Cc1cnc(OC2CCCCC2)cn1 | 0.0 |
| CC(C)c1cncc(Nc2ccno2)c1 | 25.4 |

## C5H6F4O3 (±0.5 kcal/mol)

| isomer | relative enthalpy (kcal/mol) |
| --- | --- |
| O=C(COC(F)(F)F)[C@H](O)CF | 6.1 |
| O=C(CCF)[C@H](O)OC(F)(F)F | 0.0 |

## C10H16 (±0.2 kcal/mol)

| isomer | relative enthalpy (kcal/mol) |
| --- | --- |
| C=C(C)[C@H]1CC[C@@H]1C1CC1 | 0.0 |
| C=C(C)[C@H]1CC[C@H]1C1CC1 | 1.0 |

## C14H18O2 (±0.3 kcal/mol)

| isomer | relative enthalpy (kcal/mol) |
| --- | --- |
| CC(C)(C)[C@H]1C[C@H](c2ccccc2)C(=O)O1 | 0.5 |
| CC(C)(C)[C@H]1C[C@@H](c2ccccc2)C(=O)O1 | 0.0 |

## C15H17N5O (±0.9 kcal/mol)

| isomer | relative enthalpy (kcal/mol) |
| --- | --- |
| C=Cn1ccc2c1CCC[C@H]2/N=N/c1ccn(C(N)=O)c1 | 35.8 |
| c1cc(NCC2(NCc3cnc[nH]3)CC2)c2ocnc2c1 | 33.0 |
| c1ncc2nnc3cn[nH]c3c2c1COC1CCCCC1 | 34.8 |
| O=C(/C(=C\C1CCCCC1)c1cnncn1)c1cnc[nH]1 | 34.9 |
| Nc1cccnc1C(=O)Nc1nncc2c1CCCCC2 | 0.0 |
| O=C(Nc1ccccc1)N1CC[C@H]2Nc3[nH]cnc3[C@H]2C1 | 3.3 |
| CC(C)(C)N(Cc1ccc2ccnnc2n1)c1cnco1 | 42.9 |

## C15H18FN5OS2 (±0.3 kcal/mol)

| isomer | relative enthalpy (kcal/mol) |
| --- | --- |
| CC(=O)[C@H]1CCC[C@@](NCc2ccncc2)([C@@H](F)c2nnns2)S1 | 3.6 |
| CC(=O)[C@H]1CCC[C@](NCc2ccncc2)([C@H](F)c2nnns2)S1 | 0.0 |
| CC(=O)[C@H]1CCC[C@](NCc2ccncc2)([C@@H](F)c2nnns2)S1 | 5.6 |
| CC(=O)[C@H]1CCC[C@@](NCc2ccncc2)([C@H](F)c2nnns2)S1 | 4.7 |

## C8H12O4 (±0.2 kcal/mol)

| isomer | relative enthalpy (kcal/mol) |
| --- | --- |
| C=C(CO)CO/C=C/OC(C)=O | 0.8 |
| C=C(CO)CO/C=C\OC(C)=O | 0.0 |

## C5H8BN3O3 (±0.5 kcal/mol)

| isomer | relative enthalpy (kcal/mol) |
| --- | --- |
| CC(=O)Nc1nc[nH]c1B(O)O | 0.0 |
| OCCOB(O)c1ccnnn1 | 84.8 |
| C[C@H](OB(O)O)c1nccnn1 | 30.1 |